Geometry of C=COCCc1ccc(S(=O)(=O)c2cccc3ccncc23)o1, C17H15NO4S, computed (gas phase, Å, at the energy minimum)

38
C=COCCc1ccc(S(=O)(=O)c2cccc3ccncc23)o1 C17H15NO4S
H 0.48 1.06 -4.03
H -0.91 4.07 0.88
H -2.25 2.62 2.37
C 0.11 -1.90 -1.76
O -2.29 -1.27 -2.49
C 0.54 -3.04 1.58
H 2.52 0.68 2.74
O -0.40 -1.09 -4.10
H 2.62 -3.60 -0.56
C 1.55 0.21 2.85
C -1.17 3.06 0.58
C 1.72 -3.05 -0.76
C -1.08 1.23 -1.00
C -1.88 0.51 -0.07
C 0.47 2.82 -2.75
C 0.05 3.34 -1.55
N -2.28 0.99 1.09
C 0.54 0.81 3.48
O -0.26 -2.06 -0.46
H -0.44 0.37 3.59
S -0.93 -0.95 -2.78
H 1.05 3.41 -3.43
H 0.15 -1.98 3.42
C -0.61 0.72 -2.25
H -0.33 -3.67 1.73
C 0.14 1.49 -3.10
H 1.41 -3.58 1.96
H 0.71 1.79 3.89
H -0.48 -1.18 1.97
H 0.31 4.35 -1.27
C -0.72 2.56 -0.66
C 0.35 -1.75 2.37
H -2.21 -0.49 -0.31
C -1.91 2.26 1.40
O 1.56 -1.01 2.27
H 1.82 -2.49 -2.95
C 1.31 -2.48 -2.01
C 0.74 -2.77 0.14

Rotational constants (GHz): 0.295, 0.266, 0.174